# Conformers (computed, isolated molecules, atoms numbered as in the SMILES, hydrogens last, ±0.4 kJ/mol)

## COC(=O)[C@H]1C=C1c1ccc(Cl)cc1

conformer	shape	relative energy (kJ/mol)
1	C1-O2-C3-O4 0°; O2-C3-C5-C6 156°; C6-C7-C8-C9 -1°	0.0
2	C1-O2-C3-O4 1°; O2-C3-C5-C6 -25°; C6-C7-C8-C9 -2°	1.3
3	C1-O2-C3-O4 173°; O2-C3-C5-C6 133°; C6-C7-C8-C9 -7°	35.4
4	C1-O2-C3-O4 -175°; O2-C3-C5-C6 167°; C6-C7-C8-C9 -6°	35.6

## COC(=O)[C@H]1C=C1c1ccc(F)cc1

conformer	shape	relative energy (kJ/mol)
1	C1-O2-C3-O4 0°; O2-C3-C5-C6 156°; C6-C7-C8-C9 -3°	0.0
2	C1-O2-C3-O4 0°; O2-C3-C5-C6 -25°; C6-C7-C8-C9 -1°	1.3
3	C1-O2-C3-O4 173°; O2-C3-C5-C6 132°; C6-C7-C8-C9 171°	35.3
4	C1-O2-C3-O4 -176°; O2-C3-C5-C6 167°; C6-C7-C8-C9 -6°	35.6

## COC1=C[C@H]1C(F)F

conformer	shape	relative energy (kJ/mol)
1	C1-O2-C3-C4 -1°; C4-C5-C6-F7 -87°	0.0
2	C1-O2-C3-C4 -2°; C4-C5-C6-F7 32°	2.2